# Bond lengths and angles, calculated (isolated molecules, atoms numbered as in the SMILES, hydrogens last)

## O=C(OC1CCOCC1)c1cc(CSC2CCCCCCC2)no1

| bond | length (Å) |
| --- | --- |
| O1=C2 | 1.202 |
| C2-O3 | 1.338 |
| O3-C4 | 1.453 |
| C4-C5 | 1.517 |
| C5-C6 | 1.521 |
| C6-O7 | 1.416 |
| O7-C8 | 1.417 |
| C8-C9 | 1.520 |
| C2-C10 | 1.478 |
| C10:C11 | 1.356 |
| C11:C12 | 1.421 |
| C12-C13 | 1.488 |
| C13-S14 | 1.813 |
| S14-C15 | 1.822 |
| C15-C16 | 1.538 |
| C16-C17 | 1.530 |
| C17-C18 | 1.531 |
| C18-C19 | 1.537 |
| C19-C20 | 1.535 |
| C20-C21 | 1.526 |
| C21-C22 | 1.526 |
| C12:N23 | 1.312 |
| N23:O24 | 1.386 |
| C9-C4 | 1.521 |
| O24:C10 | 1.342 |
| C22-C15 | 1.527 |

| angle | value (degrees) |
| --- | --- |
| O1-C2-O3 | 125.8 |
| O1-C2-C10 | 124.4 |
| O3-C2-C10 | 109.9 |
| C2-O3-C4 | 115.6 |
| O3-C4-C5 | 106.0 |
| O3-C4-C9 | 109.5 |
| C5-C4-C9 | 110.8 |
| C4-C5-C6 | 110.9 |
| C5-C6-O7 | 111.2 |
| C6-O7-C8 | 110.9 |
| O7-C8-C9 | 111.3 |
| C8-C9-C4 | 110.7 |
| C2-C10-C11 | 132.6 |
| C2-C10-O24 | 116.6 |

## C=C[P@@H]Cc1ccncc1

| bond | length (Å) |
| --- | --- |
| C1=C2 | 1.335 |
| C2-P3 | 1.816 |
| P3-C4 | 1.865 |
| C4-C5 | 1.495 |
| C5:C6 | 1.394 |
| C6:C7 | 1.388 |
| C7:N8 | 1.337 |
| N8:C9 | 1.334 |
| C9:C10 | 1.390 |
| C10:C5 | 1.392 |

| angle | value (degrees) |
| --- | --- |
| C1-C2-P3 | 120.2 |
| C2-P3-C4 | 101.0 |
| P3-C4-C5 | 115.1 |
| C4-C5-C6 | 121.4 |
| C4-C5-C10 | 121.7 |
| C6-C5-C10 | 116.9 |
| C5-C6-C7 | 119.4 |
| C6-C7-N8 | 123.9 |
| C7-N8-C9 | 116.4 |
| N8-C9-C10 | 124.0 |
| C9-C10-C5 | 119.4 |